Enthalpies of homolysis (calculated, isolated molecules, 298.15 K, ±2 kJ/mol)

**C=CCC(N)CN**

bond: radicals formed; enthalpy of homolysis (kJ/mol)
C-C: vinyl radical ([CH]=C) + [CH2]C(N)CN; 423.8
C-C: allyl radical ([CH2]C=C) + N[CH]CN; 284.5
C-N: C=CC[CH]CN + amino radical ([NH2]); 369.7
C-C: C=CC[CH]N + [CH2]N; 320.0
C-N: [CH2]C(N)CC=C + amino radical ([NH2]); 368.3
C-H: [CH]=CCC(N)CN + hydrogen atom ([H]); 467.1
C-H: C=[C]CC(N)CN + hydrogen atom ([H]); 450.3
C-H: C=C[CH]C(N)CN + hydrogen atom ([H]); 363.8
C-H: C=CC[C](N)CN + hydrogen atom ([H]); 381.1
N-H: C=CCC([NH])CN + hydrogen atom ([H]); 420.8
C-H: C=CCC(N)[CH]N + hydrogen atom ([H]); 387.1
N-H: C=CCC(N)C[NH] + hydrogen atom ([H]); 415.9

**C=CCC(N)C[N+](=O)[O-]**

C-C: vinyl radical ([CH]=C) + [CH2]C(N)C[N+](=O)[O-]; 426.2
C-C: allyl radical ([CH2]C=C) + N[CH]C[N+](=O)[O-]; 274.5
C-N: C=CC[CH]C[N+](=O)[O-] + amino radical ([NH2]); 361.3
C-C: C=CC[CH]N + [CH2][N+](=O)[O-]; 348.9
C-H: [CH]=CCC(N)C[N+](=O)[O-] + hydrogen atom ([H]); 467.6
C-H: C=[C]CC(N)C[N+](=O)[O-] + hydrogen atom ([H]); 452.0
C-H: C=C[CH]C(N)C[N+](=O)[O-] + hydrogen atom ([H]); 363.8
C-H: C=CC[C](N)C[N+](=O)[O-] + hydrogen atom ([H]); 371.8
N-H: C=CCC([NH])C[N+](=O)[O-] + hydrogen atom ([H]); 425.8
C-H: C=CCC(N)[CH][N+](=O)[O-] + hydrogen atom ([H]); 408.9
C-N: [CH2]C(N)CC=C + O=[N+][O-]; 263.0

**CC(=O)CC(N)CBr**

C-C: methyl radical ([CH3]) + NC(CBr)C[C]=O; 356.5
C-C: acetyl radical (C[C]=O) + [CH2]C(N)CBr; 356.0
C-C: [CH2]C(C)=O + N[CH]CBr; 304.4
C-N: CC(=O)C[CH]CBr + amino radical ([NH2]); 356.7
C-C: CC(=O)C[CH]N + [CH2]Br; 349.1
C-Br: [CH2]C(N)CC(C)=O + bromine atom ([Br]); 300.9
C-H: [CH2]C(=O)CC(N)CBr + hydrogen atom ([H]); 408.2
C-H: CC(=O)[CH]C(N)CBr + hydrogen atom ([H]); 392.1
C-H: CC(=O)C[C](N)CBr + hydrogen atom ([H]); 364.9
N-H: CC(=O)CC([NH])CBr + hydrogen atom ([H]); 423.6
C-H: CC(=O)CC(N)[CH]Br + hydrogen atom ([H]); 416.0

**CC(=O)CC(N)CC#N**

C-C: methyl radical ([CH3]) + N#CCC(N)C[C]=O; 360.0
C-C: acetyl radical (C[C]=O) + [CH2]C(N)CC#N; 356.9
C-C: [CH2]C(C)=O + N#CC[CH]N; 330.2
C-N: CC(=O)C[CH]CC#N + amino radical ([NH2]); 368.3
C-C: CC(=O)C[CH]N + [CH2]C#N; 322.7
C-C: [CH2]C(N)CC(C)=O + [C]#N; 510.6
C-H: [CH2]C(=O)CC(N)CC#N + hydrogen atom ([H]); 404.0
C-H: CC(=O)[CH]C(N)CC#N + hydrogen atom ([H]); 394.4
C-H: CC(=O)C[C](N)CC#N + hydrogen atom ([H]); 386.0
N-H: CC(=O)CC([NH])CC#N + hydrogen atom ([H]); 423.7
C-H: CC(=O)CC(N)[CH]C#N + hydrogen atom ([H]); 393.3

**CC(=O)CC(N)CC(C)=O**

C-C: methyl radical ([CH3]) + CC(=O)CC(N)C[C]=O; 355.0
C-C: acetyl radical (C[C]=O) + [CH2]C(N)CC(C)=O; 352.0
C-C: [CH2]C(C)=O + CC(=O)C[CH]N; 323.8
C-N: CC(=O)C[CH]CC(C)=O + amino radical ([NH2]); 360.9
C-H: [CH2]C(=O)CC(N)CC(C)=O + hydrogen atom ([H]); 403.1
C-H: CC(=O)[CH]C(N)CC(C)=O + hydrogen atom ([H]); 386.4
C-H: CC(=O)C[C](N)CC(C)=O + hydrogen atom ([H]); 376.9
N-H: CC(=O)CC([NH])CC(C)=O + hydrogen atom ([H]); 421.2

**CC(=O)CC(N)CC(F)(F)F**

C-C: methyl radical ([CH3]) + NC(C[C]=O)CC(F)(F)F; 358.1
C-C: acetyl radical (C[C]=O) + [CH2]C(N)CC(F)(F)F; 357.0
C-C: [CH2]C(C)=O + N[CH]CC(F)(F)F; 324.1
C-N: CC(=O)C[CH]CC(F)(F)F + amino radical ([NH2]); 364.7
C-C: CC(=O)C[CH]N + [CH2]C(F)(F)F; 357.2
C-C: [CH2]C(N)CC(C)=O + F[C](F)F; 422.8
C-F: CC(=O)CC(N)C[C](F)F + fluorine atom ([F]); 531.8
C-H: [CH2]C(=O)CC(N)CC(F)(F)F + hydrogen atom ([H]); 403.6
C-H: CC(=O)[CH]C(N)CC(F)(F)F + hydrogen atom ([H]); 397.7
C-H: CC(=O)C[C](N)CC(F)(F)F + hydrogen atom ([H]); 378.1
N-H: CC(=O)CC([NH])CC(F)(F)F + hydrogen atom ([H]); 425.6
C-H: CC(=O)CC(N)[CH]C(F)(F)F + hydrogen atom ([H]); 428.1

**CC(=O)CC(N)CCl**

C-C: methyl radical ([CH3]) + NC(CCl)C[C]=O; 357.5
C-C: acetyl radical (C[C]=O) + [CH2]C(N)CCl; 354.8
C-C: [CH2]C(C)=O + N[CH]CCl; 318.1
C-N: CC(=O)C[CH]CCl + amino radical ([NH2]); 363.9
C-C: CC(=O)C[CH]N + [CH2]Cl; 344.9
C-Cl: [CH2]C(N)CC(C)=O + chlorine atom ([Cl]); 359.1
C-H: [CH2]C(=O)CC(N)CCl + hydrogen atom ([H]); 405.4
C-H: CC(=O)[CH]C(N)CCl + hydrogen atom ([H]); 395.8
C-H: CC(=O)C[C](N)CCl + hydrogen atom ([H]); 366.1
N-H: CC(=O)CC([NH])CCl + hydrogen atom ([H]); 424.2
C-H: CC(=O)CC(N)[CH]Cl + hydrogen atom ([H]); 412.8

**CC(=O)CC(N)CNC(C)=O**

C-C: methyl radical ([CH3]) + CC(=O)NCC(N)C[C]=O; 356.9
C-C: acetyl radical (C[C]=O) + [CH2]C(N)CNC(C)=O; 357.4
C-C: [CH2]C(C)=O + CC(=O)NC[CH]N; 327.1
C-N: CC(=O)C[CH]CNC(C)=O + amino radical ([NH2]); 363.2
C-C: CC(=O)C[CH]N + [CH2]NC(C)=O; 328.3
C-N: [CH2]C(N)CC(C)=O + CC([NH])=O; 410.0
C-N: CC(=O)CC(N)C[NH] + acetyl radical (C[C]=O); 407.2
C-C: CC(=O)CC(N)CN[C]=O + methyl radical ([CH3]); 371.0
C-H: [CH2]C(=O)CC(N)CNC(C)=O + hydrogen atom ([H]); 406.0
C-H: CC(=O)[CH]C(N)CNC(C)=O + hydrogen atom ([H]); 392.4
C-H: CC(=O)C[C](N)CNC(C)=O + hydrogen atom ([H]); 384.7
N-H: CC(=O)CC([NH])CNC(C)=O + hydrogen atom ([H]); 417.3
C-H: CC(=O)CC(N)[CH]NC(C)=O + hydrogen atom ([H]); 397.1
N-H: CC(=O)CC(N)C[N]C(C)=O + hydrogen atom ([H]); 451.3
C-H: [CH2]C(=O)NCC(N)CC(C)=O + hydrogen atom ([H]); 412.9